Calculated electron affinities of radicals (isolated molecules, 298.15 K, machine-learned potential, ±0.02 eV)

radical	anion	electron affinity (eV)
CCC1CCCC1C[NH]	CCC1CCCC1C[NH-]	0.839
NCCCC[CH]C(N)=O	NCCCC[CH-]C(N)=O	1.531
[NH]C(=O)CCCCCN	[NH-]C(=O)CCCCCN	2.923